# Enthalpies of homolysis, calculated (gas phase, 298.15 K, some bonds left out, ±2 kJ/mol)

## C=CC(OCC=CC#N)c1ccco1

bond: radicals formed, enthalpy of homolysis (kJ/mol)
- C-O: C=C[CH]c1ccco1 + N#CC=CC[O], 258.5
- C-O: C=CC([O])c1ccco1 + [CH2]C=CC#N, 294.3
- C-H: C=C[C](OCC=CC#N)c1ccco1 + [H], 317.0
- C-H: C=CC(O[CH]C=CC#N)c1ccco1 + [H], 324.1
- C-C: [CH]=C + N#CC=CCO[CH]c1ccco1, 358.7
- C-C: C=C[CH]OCC=CC#N + [c]1ccco1, 391.1
- C-C: [CH2]OC(C=C)c1ccco1 + [CH]=CC#N, 427.5
- C-H: C=CC(OCC=[C]C#N)c1ccco1 + [H], 447.6
- C-H: C=[C]C(OCC=CC#N)c1ccco1 + [H], 462.9
- C-H: [CH]=CC(OCC=CC#N)c1ccco1 + [H], 466.3
- C-H: C=CC(OC[C]=CC#N)c1ccco1 + [H], 467.4
- C-H: C=CC(OCC=CC#N)c1cc[c]o1 + [H], 500.6
- C-H: C=CC(OCC=CC#N)c1c[c]co1 + [H], 502.8
- C-H: C=CC(OCC=CC#N)c1[c]cco1 + [H], 504.7
- C-C: [CH]=CCOC(C=C)c1ccco1 + [C]#N, 559.2

## C=CC(OCC=CC(=O)O)C(=O)OC

- C-O: C=C[CH]C(=O)OC + [O]CC=CC(=O)O, 271.7
- C-O: C=CC([O])C(=O)OC + [CH2]C=CC(=O)O, 294.5
- C-C: C=C[CH]OCC=CC(=O)O + CO[C]=O, 305.9
- C-H: C=CC(O[CH]C=CC(=O)O)C(=O)OC + [H], 327.8
- C-H: C=C[C](OCC=CC(=O)O)C(=O)OC + [H], 329.3
- C-C: [CH]=C + COC(=O)[CH]OCC=CC(=O)O, 371.1
- C-H: [CH2]OC(=O)C(C=C)OCC=CC(=O)O + [H], 415.7
- C-O: C=CC([C]=O)OCC=CC(=O)O + C[O], 417.6
- C-C: [CH2]OC(C=C)C(=O)OC + [CH]=CC(=O)O, 418.1
- C-C: [CH]=CCOC(C=C)C(=O)OC + O=[C]O, 437.7
- C-O: C=CC(OCC=C[C]=O)C(=O)OC + [OH], 454.9
- O-H: C=CC(OCC=CC([O])=O)C(=O)OC + [H], 456.1
- C-H: C=CC(OC[C]=CC(=O)O)C(=O)OC + [H], 462.1
- C-H: C=[C]C(OCC=CC(=O)O)C(=O)OC + [H], 462.3
- C-H: [CH]=CC(OCC=CC(=O)O)C(=O)OC + [H], 468.5
- C-H: C=CC(OCC=[C]C(=O)O)C(=O)OC + [H], 471.5